# Geometry (computed, isolated molecules, Å, at the energy minimum)

22
C11H8N2S
C 0.7341 -0.6146 1.7756
H 1.3342 0.2237 2.1058
N 0.1233 4.8697 -3.9464
C -0.1326 1.3637 -0.8094
C 0.6540 0.5602 -1.5904
C 0.2140 2.7404 -2.4840
C 0.1488 3.9268 -3.2751
C 0.3073 -2.9859 1.7393
H -1.8089 1.1290 0.4545
H 0.5700 -3.9900 2.0402
C -0.8059 -2.7660 0.9349
H 0.9743 -0.4478 -1.3877
C -1.1454 -1.4725 0.5539
N -0.3791 2.6083 -1.3278
H -2.0143 -1.3040 -0.0696
H 1.9394 -2.0697 2.7904
C -0.3800 -0.3840 0.9708
H -0.3789 1.7402 1.2543
C -0.7265 1.0088 0.5231
H -1.4114 -3.5995 0.6081
C 1.0768 -1.9070 2.1598
S 1.1067 1.3703 -3.0204

Structure: N#Cc1nc(Cc2ccccc2)cs1

11
C4H3N3S
C -0.5587 2.6056 0.8383
C -0.4608 1.2179 0.5256
N 1.0867 -1.3068 -1.2855
H -1.0398 -2.1870 0.4542
N 0.4251 0.7262 -0.3047
H 1.2610 -2.2695 -1.0561
H 1.9274 -0.8011 -1.5103
S -1.5180 0.0771 1.2429
C 0.2755 -0.6264 -0.3972
C -0.7292 -1.1601 0.3755
N -0.6693 3.7242 1.1173

Structure: N#Cc1nc(N)cs1

12
C4H3BrN2OS
S -2.4672 -1.0446 0.0340
H 2.7810 1.4672 -0.0852
C -0.2702 0.1846 -0.0343
C -0.9638 -1.8691 0.2073
O 0.4509 2.4197 -0.3027
Br -0.9266 -3.7176 0.4568
H -2.0883 1.3760 -0.2697
C -1.6082 0.4240 -0.1233
H 2.2072 -0.1718 0.1096
N 2.0293 0.8079 -0.0151
N 0.0952 -1.1314 0.1551
C 0.7607 1.2552 -0.1326

Structure: NC(=O)c1csc(Br)n1